## Computed reaction energies (gas phase, 298.15 K, ±3 kJ/mol)

reaction: heat of reaction (kJ/mol), Gibbs energy of reaction (kJ/mol), log10 K
- NC(C(=O)OCCO)[N+](=O)[O-] + O (water) = NC(C(=O)O)[N+](=O)[O-] + OCCO (ethylene glycol): 23, 14, -2.4
- NC(C(=O)OCCO)[N+](=O)[O-] + ClCl (chlorine) = NC(Cl)(C(=O)OCCO)[N+](=O)[O-] + Cl (hydrogen chloride): -98, -94, 16.5
- NC(C(=O)OCCO)[N+](=O)[O-] + 3 [H][H] (hydrogen) = NC(N)C(=O)OCCO + 2 O (water): -440, -428, 74.9
- NC(C(=O)OCCO)[N+](=O)[O-] = NC(C(=O)OCC=O)[N+](=O)[O-] + [H][H] (hydrogen): 90, 51, -9.0
- NC(C(=O)OCCO)[N+](=O)[O-] + ClCl (chlorine) = NC(C(=O)OCC(O)Cl)[N+](=O)[O-] + Cl (hydrogen chloride): -133, -128, 22.4
- NC(C(=O)OCCO)[N+](=O)[O-] = C=COC(=O)C(N)[N+](=O)[O-] + O (water): 45, -5, 0.9
- NC(C(=O)OCCO)[N+](=O)[O-] + C (methane) = CCO (ethanol) + COC(=O)C(N)[N+](=O)[O-]: 26, 13, -2.3
- NC(C(=O)OCCO)[N+](=O)[O-] + C (methane) = CCOC(=O)C(N)[N+](=O)[O-] + CO (methanol): 25, 14, -2.4